Conformers, calculated (isolated molecules, atoms numbered as in the SMILES, hydrogens last, from a machine-learned potential, ±0.4 kJ/mol)

CC(=O)c1c[nH]c(C)n1

| conformer | shape | ΔE (kJ/mol) |
| --- | --- | --- |
| 1 | C1-C2-C4-C5 180° | 0.00 |
| 2 | C1-C2-C4-C5 0° | 16.52 |

CC(=O)c1c[nH]c(Cc2ccccc2)n1

| conformer | shape | ΔE (kJ/mol) |
| --- | --- | --- |
| 1 | C1-C2-C4-C5 -179°; N6-C7-C8-C9 28°; C7-C8-C9-C10 74° | 0.00 |
| 2 | C1-C2-C4-C5 178°; N6-C7-C8-C9 -29°; C7-C8-C9-C10 -79° | 0.03 |
| 3 | C1-C2-C4-C5 180°; N6-C7-C8-C9 -27°; C7-C8-C9-C10 112° | 0.28 |

CC(=O)c1c[nH]c(F)n1

| conformer | shape | ΔE (kJ/mol) |
| --- | --- | --- |
| 1 | C1-C2-C4-C5 -179° | 0.00 |
| 2 | C1-C2-C4-C5 1° | 16.36 |

CC(=O)c1c[nH]c(N(C)C)n1

| conformer | shape | ΔE (kJ/mol) |
| --- | --- | --- |
| 1 | C1-C2-C4-C5 -180°; N6-C7-N8-C9 37° | 0.00 |
| 2 | C1-C2-C4-C5 -2°; N6-C7-N8-C9 -169° | 14.20 |

CC(=O)c1c[nH]c(O)n1

| conformer | shape | ΔE (kJ/mol) |
| --- | --- | --- |
| 1 | C1-C2-C4-C5 -180°; N6-C7-O8-H15 180° | 0.00 |
| 2 | C1-C2-C4-C5 0°; N6-C7-O8-H15 180° | 13.47 |
| 3 | C1-C2-C4-C5 -179°; N6-C7-O8-H15 -1° | 26.84 |

CC(=O)c1c[nH]c(S)n1

| conformer | shape | ΔE (kJ/mol) |
| --- | --- | --- |
| 1 | C1-C2-C4-C5 180°; N6-C7-S8-H15 180° | 0.00 |
| 2 | C1-C2-C4-C5 -180°; N6-C7-S8-H15 -1° | 5.88 |
| 3 | C1-C2-C4-C5 0°; N6-C7-S8-H15 -179° | 15.41 |
| 4 | C1-C2-C4-C5 -1°; N6-C7-S8-H15 -1° | 22.86 |